**Calculated conformers (gas phase, atoms numbered as in the SMILES, hydrogens last, from a machine-learned potential, ±0.004 eV)**

CCOCc1cnc2c(Cl)cc(Br)c(S)c2n1

conformer	shape	energy above the lowest (eV)
1	C1-C2-O3-C4 180°; C2-O3-C4-C5 -180°; O3-C4-C5-C6 -1°; C12-C14-S15-H27 -180°	0.000
2	C1-C2-O3-C4 -179°; C2-O3-C4-C5 -73°; O3-C4-C5-C6 -36°; C12-C14-S15-H27 -180°	0.010
3	C1-C2-O3-C4 -176°; C2-O3-C4-C5 -72°; O3-C4-C5-C6 -39°; C12-C14-S15-H27 -180°	0.011
4	C1-C2-O3-C4 69°; C2-O3-C4-C5 169°; O3-C4-C5-C6 -17°; C12-C14-S15-H27 180°	0.055
5	C1-C2-O3-C4 -180°; C2-O3-C4-C5 179°; O3-C4-C5-C6 -3°; C12-C14-S15-H27 -1°	0.060

CP(C)c1cnccn1

conformer	shape	energy above the lowest (eV)
1	C1-P2-C4-C5 -131°	0.000
2	C1-P2-C4-C5 -50°	0.122

CN(C)c1nccc(Nc2nnsn2)c1/N=C/c1cn[nH]n1

conformer	shape	energy above the lowest (eV)
1	C1-N2-C4-N5 -118°; C7-C8-N9-C10 2°; C8-N9-C10-N11 176°; C8-C15-N16-C17 -132°; N16-C17-C18-C19 3°	0.000
2	C1-N2-C4-N5 -118°; C7-C8-N9-C10 1°; C8-N9-C10-N11 -5°; C8-C15-N16-C17 -132°; N16-C17-C18-C19 3°	0.067
3	C1-N2-C4-N5 119°; C7-C8-N9-C10 -2°; C8-N9-C10-N11 -178°; C8-C15-N16-C17 158°; N16-C17-C18-C19 179°	0.092
4	C1-N2-C4-N5 12°; C7-C8-N9-C10 2°; C8-N9-C10-N11 -2°; C8-C15-N16-C17 -159°; N16-C17-C18-C19 180°; hydrogen bond N9-H···N16 2.05 Å	0.155

CN(C)c1nccc(Nc2nnsn2)c1/N=C\c1cn[nH]n1

conformer	shape	energy above the lowest (eV)
1	C1-N2-C4-N5 9°; C7-C8-N9-C10 0°; C8-N9-C10-N11 178°; C8-C15-N16-C17 -110°; N16-C17-C18-C19 6°	0.000
2	C1-N2-C4-N5 -122°; C7-C8-N9-C10 1°; C8-N9-C10-N11 -6°; C8-C15-N16-C17 -112°; N16-C17-C18-C19 5°	0.064
3	C1-N2-C4-N5 -123°; C7-C8-N9-C10 -2°; C8-N9-C10-N11 -5°; C8-C15-N16-C17 -111°; N16-C17-C18-C19 6°	0.065

C1COCOC1

conformer	shape	energy above the lowest (eV)
1	differs in other angles	0.000
2	differs in other angles	0.261

COC(=O)COC(=O)OCc1ccco1

conformer	shape	energy above the lowest (eV)
1	C1-O2-C3-O4 1°; O2-C3-C5-O6 177°; C3-C5-O6-C7 -72°; C5-O6-C7-O8 -6°; O6-C7-O9-C10 178°	0.000
2	C1-O2-C3-O4 0°; O2-C3-C5-O6 -178°; C3-C5-O6-C7 -75°; C5-O6-C7-O8 -6°; O6-C7-O9-C10 -177°	0.010
3	C1-O2-C3-O4 -3°; O2-C3-C5-O6 -8°; C3-C5-O6-C7 -72°; C5-O6-C7-O8 -3°; O6-C7-O9-C10 -180°	0.062
4	C1-O2-C3-O4 1°; O2-C3-C5-O6 178°; C3-C5-O6-C7 -73°; C5-O6-C7-O8 -6°; O6-C7-O9-C10 -180°	0.078
5	C1-O2-C3-O4 1°; O2-C3-C5-O6 179°; C3-C5-O6-C7 -73°; C5-O6-C7-O8 -6°; O6-C7-O9-C10 176°	0.084